Calculated reaction enthalpies from bond strengths (gas phase, 298.15 K, bond dissociation enthalpies in kJ/mol, ±2 kJ/mol):

CC(C[N+](=O)[O-])[N+](=O)[O-] + Br (hydrogen bromide) → CC(Br)[N+](=O)[O-] + C[N+](=O)[O-] (nitromethane): ΔH 34 kJ/mol
  broken: C-C in CC(C[N+](=O)[O-])[N+](=O)[O-] 349, Br-H in Br (hydrogen bromide) 365
  formed: C-Br in CC(Br)[N+](=O)[O-] 257, C-H in C[N+](=O)[O-] (nitromethane) 423